## Bonds broken and formed, calculated (gas phase, 298.15 K, bond dissociation enthalpies in kJ/mol, ±1.9 kJ/mol)

O=C(Br)CS + Br -> O=C(Br)CBr + S: ΔH 14.6 kJ/mol
  broken: C-S in O=C(Br)CS 285.2, Br-H in Br 364.7
  formed: C-Br in O=C(Br)CBr 254.8, S-H in S 380.5

C=CC1CCCCN1 + OO -> C=CC1CCCC(O)N1 + O: ΔH -293.5 kJ/mol
  broken: C-H in C=CC1CCCCN1 384.8, O-O in OO 209.5
  formed: C-O in C=CC1CCCC(O)N1 391.4, H-O in O 496.4